## Computed enthalpies of isomers (isolated molecules, 298.15 K, machine-learned potential, ±1 kJ/mol)

### C11H21N3OS

isomer	ΔH relative to the lowest isomer listed (kJ/mol)
CN(C)[C@@H]1CN[C@@]2(CN)S[C@H]3OC[C@H]3[C@@H]2C1	0.0
CN(C)[C@@H]1CN[C@@]2(CN)S[C@H]3OC[C@@H]3[C@H]2C1	97.5
CN(C)[C@@H]1CN[C@@]2(CN)S[C@@H]3OC[C@H]3[C@@H]2C1	124.2
CN(C)[C@@H]1CN[C@@]2(CN)S[C@H]3OC[C@@H]3[C@@H]2C1	176.6

### C11H11NS

isomer	ΔH relative to the lowest isomer listed (kJ/mol)
S/C=C/C=C/C=C/c1ccncc1	0.0
S/C=C/C=C\C=C\c1ccncc1	6.3
S/C=C/C=C/C=C\c1ccncc1	10.2
S/C=C/C=C\C=C/c1ccncc1	17.0